**Conformers, calculated (gas phase, atoms numbered as in the SMILES, hydrogens last, machine-learned potential, ±0.004 eV)**

NC(=O)c1ccccc1C(=O)Nc1cccc(C(=O)O)c1:

| conformer | shape | relative energy (eV) |
| --- | --- | --- |
| 1 | H22-N1-C2-O3 4°; N1-C2-C4-C5 -55°; C8-C9-C10-O11 30°; C9-C10-N12-C13 -179°; C10-N12-C13-C14 -5°; hydrogen bond N12-H···O3 1.81 Å | 0.000 |
| 2 | H22-N1-C2-O3 -171°; N1-C2-C4-C5 55°; C8-C9-C10-O11 -30°; C9-C10-N12-C13 179°; C10-N12-C13-C14 -173°; hydrogen bond N12-H···O3 1.81 Å | 0.011 |
| 3 | H22-N1-C2-O3 -4°; N1-C2-C4-C5 57°; C8-C9-C10-O11 -30°; C9-C10-N12-C13 179°; C10-N12-C13-C14 -178°; hydrogen bond N12-H···O3 1.83 Å | 0.031 |
| 4 | H22-N1-C2-O3 -178°; N1-C2-C4-C5 -151°; C8-C9-C10-O11 117°; C9-C10-N12-C13 179°; C10-N12-C13-C14 -9°; hydrogen bond N1-H···O11 1.90 Å | 0.051 |

NC(=O)c1ccccc1C(=O)Nc1cccnc1:

| conformer | shape | relative energy (eV) |
| --- | --- | --- |
| 1 | H19-N1-C2-O3 172°; N1-C2-C4-C5 -56°; C8-C9-C10-O11 30°; C9-C10-N12-C13 -179°; C10-N12-C13-C14 -3°; hydrogen bond N12-H···O3 1.82 Å | 0.000 |
| 2 | H19-N1-C2-O3 4°; N1-C2-C4-C5 -56°; C8-C9-C10-O11 30°; C9-C10-N12-C13 -179°; C10-N12-C13-C14 178°; hydrogen bond N12-H···O3 1.82 Å | 0.041 |
| 3 | H19-N1-C2-O3 0°; N1-C2-C4-C5 -151°; C8-C9-C10-O11 117°; C9-C10-N12-C13 178°; C10-N12-C13-C14 -9°; hydrogen bond N1-H···O11 1.90 Å | 0.066 |
| 4 | H19-N1-C2-O3 176°; N1-C2-C4-C5 152°; C8-C9-C10-O11 -116°; C9-C10-N12-C13 -179°; C10-N12-C13-C14 -162°; hydrogen bond N1-H···O11 1.90 Å | 0.115 |

NC(=O)c1ccccc1[C@@H](C[N+](=O)[O-])C1(C(F)(F)F)CCOCC1:

| conformer | shape | relative energy (eV) |
| --- | --- | --- |
| 1 | H25-N1-C2-O3 -4°; N1-C2-C4-C5 114°; C8-C9-C10-C11 -46°; C9-C10-C11-N12 -54°; C10-C11-N12-O13 -43°; C10 on C15 equatorial; C16 on C15 axial; hydrogen bond N1-H···O13 2.14 Å | 0.000 |
| 2 | H25-N1-C2-O3 10°; N1-C2-C4-C5 -45°; C8-C9-C10-C11 133°; C9-C10-C11-N12 -52°; C10-C11-N12-O13 119°; C10 on C15 equatorial; C16 on C15 axial | 0.088 |
| 3 | H25-N1-C2-O3 4°; N1-C2-C4-C5 -38°; C8-C9-C10-C11 -39°; C9-C10-C11-N12 -47°; C10-C11-N12-O13 132°; C10 on C15 equatorial; C16 on C15 axial | 0.128 |
| 4 | H25-N1-C2-O3 170°; N1-C2-C4-C5 -41°; C8-C9-C10-C11 -43°; C9-C10-C11-N12 -61°; C10-C11-N12-O13 -62°; C10 on C15 equatorial; C16 on C15 axial | 0.128 |
| 5 | H25-N1-C2-O3 -2°; N1-C2-C4-C5 45°; C8-C9-C10-C11 118°; C9-C10-C11-N12 -129°; C10-C11-N12-O13 35°; C10 on C15 equatorial; C16 on C15 axial | 0.167 |

NC(=O)c1ccccc1[C@@H](O)[C@@H]1CC[C@@H]2CCCO[C@@H]2C1:

| conformer | shape | relative energy (eV) |
| --- | --- | --- |
| 1 | H22-N1-C2-O3 -3°; N1-C2-C4-C5 44°; C8-C9-C10-O11 113°; C9-C10-O11-H29 59°; C9-C10-C12-C13 172°; hydrogen bond O11-H···O3 1.84 Å | 0.000 |
| 2 | H22-N1-C2-O3 166°; N1-C2-C4-C5 -41°; C8-C9-C10-O11 -31°; C9-C10-O11-H29 -170°; C9-C10-C12-C13 67°; C10 on C12 equatorial; C16 on C15 axial; O19 on C20 equatorial; C14 on C15 equatorial; C21 on C20 axial | 0.020 |
| 3 | H22-N1-C2-O3 -169°; N1-C2-C4-C5 45°; C8-C9-C10-O11 112°; C9-C10-O11-H29 59°; C9-C10-C12-C13 177°; hydrogen bond O11-H···O3 1.84 Å | 0.046 |
| 4 | H22-N1-C2-O3 -169°; N1-C2-C4-C5 44°; C8-C9-C10-O11 113°; C9-C10-O11-H29 59°; C9-C10-C12-C13 172°; hydrogen bond O11-H···O3 1.83 Å | 0.064 |
| 5 | H22-N1-C2-O3 10°; N1-C2-C4-C5 -132°; C8-C9-C10-O11 134°; C9-C10-O11-H29 146°; C9-C10-C12-C13 -66°; hydrogen bond N1-H···O11 1.86 Å; hydrogen bond O11-H···O19 1.80 Å | 0.066 |

NC(=O)c1ccccc1[C@@H](O)[C@H]1CC[C@@H]2CCCO[C@@H]2C1:

| conformer | shape | relative energy (eV) |
| --- | --- | --- |
| 1 | H22-N1-C2-O3 -7°; N1-C2-C4-C5 38°; C8-C9-C10-O11 -134°; C9-C10-O11-H29 -86°; C9-C10-C12-C13 168°; C10 on C12 equatorial; C16 on C15 equatorial; O19 on C20 axial; C14 on C15 axial; C21 on C20 equatorial; hydrogen bond O11-H···O3 1.97 Å | 0.000 |
| 2 | H22-N1-C2-O3 -6°; N1-C2-C4-C5 40°; C8-C9-C10-O11 127°; C9-C10-O11-H29 47°; C9-C10-C12-C13 -66°; C10 on C12 equatorial; C16 on C15 equatorial; O19 on C20 axial; C14 on C15 axial; C21 on C20 equatorial; hydrogen bond O11-H···O3 1.74 Å | 0.016 |
| 3 | H22-N1-C2-O3 9°; N1-C2-C4-C5 -49°; C8-C9-C10-O11 151°; C9-C10-O11-H29 72°; C9-C10-C12-C13 -61°; C10 on C12 equatorial; C16 on C15 equatorial; O19 on C20 axial; C14 on C15 axial; C21 on C20 equatorial; hydrogen bond O11-H···O3 1.95 Å | 0.061 |
| 4 | H22-N1-C2-O3 -153°; N1-C2-C4-C5 -137°; C8-C9-C10-O11 -136°; C9-C10-O11-H29 -81°; C9-C10-C12-C13 170°; C10 on C12 equatorial; C16 on C15 equatorial; O19 on C20 axial; C14 on C15 axial; C21 on C20 equatorial | 0.151 |
| 5 | H22-N1-C2-O3 11°; N1-C2-C4-C5 -137°; C8-C9-C10-O11 113°; C9-C10-O11-H29 -57°; C9-C10-C12-C13 57°; hydrogen bond N1-H···O11 1.90 Å | 0.219 |

NC(=O)c1ccccc1C(O)O:

| conformer | shape | relative energy (eV) |
| --- | --- | --- |
| 1 | H13-N1-C2-O3 -9°; N1-C2-C4-C5 48°; C8-C9-C10-O11 111°; C9-C10-O11-H20 55°; C9-C10-O12-H21 -168°; hydrogen bond O11-H···O3 1.82 Å | 0.000 |
| 2 | H13-N1-C2-O3 -5°; N1-C2-C4-C5 38°; C8-C9-C10-O11 -16°; C9-C10-O11-H20 161°; C9-C10-O12-H21 71°; hydrogen bond O12-H···O3 1.89 Å | 0.070 |